Conformers of O=Cc1cccc(O[C@H]2CCC[C@H]3CNC[C@H]3CC2)c1 (calculated, isolated molecules, atoms numbered as in the SMILES, hydrogens last, ±0.4 kJ/mol)

conformer	shape	energy above the lowest (kJ/mol)
1	O1-C2-C3-C4 180°; C6-C7-O8-C9 -173°; C7-O8-C9-C10 74°	0.0
2	O1-C2-C3-C4 179°; C6-C7-O8-C9 -179°; C7-O8-C9-C10 74°	0.0
3	O1-C2-C3-C4 180°; C6-C7-O8-C9 -177°; C7-O8-C9-C10 76°	0.7
4	O1-C2-C3-C4 0°; C6-C7-O8-C9 1°; C7-O8-C9-C10 77°	4.5
5	O1-C2-C3-C4 0°; C6-C7-O8-C9 -1°; C7-O8-C9-C10 157°	5.1